# Reaction enthalpies from bond strengths, calculated (gas phase, 298.15 K, bond dissociation enthalpies in kcal/mol, from a machine-learned potential, ±0.5 kcal/mol)

CC(=O)C1CC1S + OO (hydrogen peroxide) -> CO (methanol) + O=C(O)C1CC1S
Broken: C-C in CC(=O)C1CC1S 85.6, O-O in OO (hydrogen peroxide) 50.1
Formed: C-O in CO (methanol) 91.8, C-O in O=C(O)C1CC1S 109.7
ΔH = 135.7 - 201.5 = -65.8 kcal/mol

CC(C)(C)C1CC1 (tert-butylcyclopropane) + C (methane) -> CC(C)(C)C1(C)CC1 + [H][H] (hydrogen)
Broken: C-H in CC(C)(C)C1CC1 (tert-butylcyclopropane) 105.4, C-H in C (methane) 104.7
Formed: C-C in CC(C)(C)C1(C)CC1 94.2, H-H in [H][H] (hydrogen) 104.1
ΔH = 210.1 - 198.3 = 11.8 kcal/mol